A distorted molecule, computed positions (Å) and forces (kcal/mol/Å, ±0.2). Atoms in the order of the SMILES, hydrogens last

## CN(/C=C/Cc1ccccc1)CCl

Energy above the relaxed shape: 78.7 kcal/mol

atom x y z Fx Fy Fz
C1 0.387 -0.243 -3.355 59.4 111.1 27.4
N2 1.536 -0.444 -2.421 29.2 11.4 -97.8
C3 1.383 -0.827 -1.153 -24.9 3.0 24.3
C4 0.209 -1.008 -0.616 -124.7 -8.8 17.2
C5 -0.086 -1.418 0.803 75.4 -75.0 -1.7
C6 -0.753 -0.459 1.629 -7.3 92.7 17.8
C7 -1.808 -0.777 2.514 11.8 -30.1 -60.7
C8 -2.562 0.195 3.153 15.2 -88.1 6.6
C9 -2.199 1.452 3.226 52.4 63.7 -58.4
C10 -1.214 1.836 2.327 115.9 19.8 -54.3
C11 -0.312 0.919 1.489 -253.5 -69.3 216.1
C12 2.640 0.386 -2.722 -12.4 2.8 0.6
Cl13 2.268 2.092 -2.160 3.0 11.9 -5.9
H14 0.884 -0.038 -4.346 -17.3 2.8 23.5
H15 -0.105 -1.120 -3.463 -50.1 -53.6 2.6
H16 -0.195 0.758 -2.954 19.9 -63.3 -29.6
H17 2.173 -0.920 -0.460 34.9 -0.9 0.3
H18 -0.822 -0.857 -1.130 49.8 -2.0 3.7
H19 -0.619 -2.437 0.865 22.1 30.3 -4.3
H20 0.988 -1.514 1.257 -38.7 -11.5 -9.1
H21 -2.088 -1.847 2.321 -7.0 25.3 25.4
H22 -3.317 -0.082 3.775 -52.6 -27.1 32.3
H23 -2.732 2.177 3.747 -17.0 23.3 20.8
H24 -0.809 2.891 2.251 -24.8 -23.6 8.0
H25 0.299 1.188 0.852 136.4 67.6 -134.6
H26 3.446 0.127 -2.100 24.9 -9.9 16.3
H27 3.008 0.439 -3.767 -20.1 -2.3 13.7